# Proton affinities of CC(C)(c1ccc(CC(F)(F)F)[nH]1)c1nnnn1C#C[Si](C)(C)C, calculated (gas phase, 298.15 K, ±0.8 kcal/mol)

{"ion_formed": "CC(C)(c1ccc(CC(F)(F)F)[nH]1)c1[nH+]nnn1C#C[Si](C)(C)C", "atom": "N", "proton_affinity_kcal_per_mol": 216.8}
{"ion_formed": "CC(C)(c1ccc(CC(F)(F)F)[nH]1)c1n[nH+]nn1C#C[Si](C)(C)C", "atom": "N", "proton_affinity_kcal_per_mol": 212.0}
{"ion_formed": "CC(C)(c1ccc(CC(F)(F)F)[nH]1)c1nn[nH+]n1C#C[Si](C)(C)C", "atom": "N", "proton_affinity_kcal_per_mol": 201.1}